# Enthalpies of isomers (calculated, gas phase, 298.15 K)

## C7H14OSi (±0.19 kcal/mol)

isomer: enthalpy above the lowest of these (kcal/mol)
C[Si](C)(C)C/C=C/C=O: 0.0
C[Si](C)(C)C/C=C\C=O: 2.1

## C7H10O3S (±0.2 kcal/mol)

C=C[C@H](CC(=O)O)S/C=C\O: 0.0
C=C[C@H](CC(=O)O)S/C=C/O: 5.5

## C8H11NO2S (±0.5 kcal/mol)

CC(C)N(C(=O)O)c1cccs1: 0.0
C=CC[C@H]1C(=O)NC(=O)[C@@H]1SC: 4.4
O=C1NC(=O)[C@H](C2CCC2)[C@H]1S: 7.8
CS[C@H]1C(=O)NC(=O)[C@@H]1C1CC1: 11.2
CS(=O)(=O)[C@H](N)c1ccccc1: 16.8

## C14H24NO2PS3 (±0.3 kcal/mol)

CP(C)[C@]1(C=O)SCC[C@H]2O[C@@H]3SSC[C@@H]3C[C@H](CN)[C@@H]21: 0.0
CP(C)[C@]1(C=O)SCC[C@H]2O[C@H]3SSC[C@@H]3C[C@@H](CN)[C@H]21: 0.6
CP(C)[C@]1(C=O)SCC[C@H]2O[C@@H]3SSC[C@H]3C[C@@H](CN)[C@@H]21: 1.7
CP(C)[C@]1(C=O)SCC[C@H]2O[C@@H]3SSC[C@H]3C[C@@H](CN)[C@H]21: 4.8

## C4H6O3 (±0.17 kcal/mol)

C/C=C/C(=O)OO: 0.0
C/C=C\C(=O)OO: 1.8

## C9H14BrNO3S2 (±0.3 kcal/mol)

CS[C@H]1S[C@]2(Br)C[C@H](C(N)=O)[C@@H](O)C[C@]12O: 0.0
CS[C@H]1S[C@]2(Br)C[C@H](C(N)=O)[C@H](O)C[C@@]12O: 13.3
CS[C@H]1S[C@]2(Br)C[C@H](C(N)=O)[C@@H](O)C[C@@]12O: 13.4
CS[C@H]1S[C@@]2(Br)C[C@H](C(N)=O)[C@H](O)C[C@]12O: 15.7

## C9H17NO (±0.2 kcal/mol)

ON[C@]12CCCC[C@H]1CCC2: 0.0
ON[C@]12CCCC[C@@H]1CCC2: 1.5

## C7H12O (±0.18 kcal/mol)

C=C[C@H]1CC[C@@H](O)C1: 0.0
C=C[C@H]1CC[C@H](O)C1: 0.0